**Bond dissociation enthalpies, computed (gas phase, 298.15 K, ±0.02 eV)**

O=CCNS(=O)(=O)c1cccc(Cl)c1:

| bond | radicals formed | bond dissociation enthalpy (eV) |
| --- | --- | --- |
| C-H | O=CCNS(=O)(=O)c1[c]c(Cl)ccc1 + [H] | 5.018 |
| C-H | O=CCNS(=O)(=O)c1[c]ccc(Cl)c1 + [H] | 4.968 |
| C-H | O=CCNS(=O)(=O)c1cc[c]c(Cl)c1 + [H] | 4.959 |
| C-H | O=CCNS(=O)(=O)c1c[c]cc(Cl)c1 + [H] | 4.892 |
| N-H | O=CC[N]S(=O)(=O)c1cccc(Cl)c1 + [H] | 4.521 |
| C-Cl | O=CCNS(=O)(=O)c1c[c]ccc1 + [Cl] | 4.153 |
| C-H | O=[C]CNS(=O)(=O)c1cccc(Cl)c1 + [H] | 3.894 |
| C-S | O=CCN[S](=O)=O + Clc1c[c]ccc1 | 3.645 |
| C-N | [CH2]C=O + [NH]S(=O)(=O)c1cccc(Cl)c1 | 3.552 |
| C-H | O=C[CH]NS(=O)(=O)c1cccc(Cl)c1 + [H] | 3.488 |
| C-C | [CH]=O + [CH2]NS(=O)(=O)c1cccc(Cl)c1 | 3.385 |
| N-S | [NH]CC=O + O=[S](=O)c1cccc(Cl)c1 | 3.208 |

NN=CC1CO1:

| bond | radicals formed | bond dissociation enthalpy (eV) |
| --- | --- | --- |
| C-H | NN=CC1[CH]O1 + [H] | 4.481 |
| C-H | NN=[C]C1CO1 + [H] | 4.454 |
| C-C | [CH]=NN + [CH]1CO1 | 4.324 |
| C-H | NN=C[C]1CO1 + [H] | 4.007 |
| N-H | [NH]N=CC1CO1 + [H] | 3.935 |
| N-N | [NH2] + [N]=CC1CO1 | 2.766 |

C=CCC=CN(C)CC=C:

| bond | radicals formed | bond dissociation enthalpy (eV) |
| --- | --- | --- |
| C-H | [CH]=CCC=CN(C)CC=C + [H] | 4.817 |
| C-H | [CH]=CCN(C)C=CCC=C + [H] | 4.815 |
| C-H | C=CC[C]=CN(C)CC=C + [H] | 4.785 |
| C-H | C=[C]CN(C)C=CCC=C + [H] | 4.714 |
| C-H | C=[C]CC=CN(C)CC=C + [H] | 4.695 |
| C-H | C=CCC=[C]N(C)CC=C + [H] | 4.589 |
| C-N | [CH]=CCC=C + C=CC[N]C | 4.152 |
| C-H | [CH2]N(C=CCC=C)CC=C + [H] | 3.966 |
| C-C | [CH2]N(C)C=CCC=C + [CH]=C | 3.938 |
| C-C | [CH2]C=C + [CH]=CN(C)CC=C | 3.765 |
| C-C | [CH]=C + [CH2]C=CN(C)CC=C | 3.633 |
| C-H | C=C[CH]N(C)C=CCC=C + [H] | 3.473 |
| C-H | C=C[CH]C=CN(C)CC=C + [H] | 3.250 |
| C-N | C=CCC=C[N]CC=C + [CH3] | 2.927 |
| C-N | C=CCC=C[N]C + [CH2]C=C | 2.322 |

Nc1ccc(C(=O)C=O)cc1:

| bond | radicals formed | bond dissociation enthalpy (eV) |
| --- | --- | --- |
| C-H | Nc1[c]cc(C(=O)C=O)cc1 + [H] | 4.914 |
| C-H | Nc1c[c]c(C(=O)C=O)cc1 + [H] | 4.860 |
| C-N | [NH2] + O=CC(=O)c1cc[c]cc1 | 4.628 |
| C-C | Nc1cc[c]cc1 + O=[C]C=O | 4.330 |
| N-H | [NH]c1ccc(C(=O)C=O)cc1 + [H] | 4.040 |
| C-H | Nc1ccc(C(=O)[C]=O)cc1 + [H] | 3.750 |
| C-C | Nc1ccc([C]=O)cc1 + [CH]=O | 3.110 |

C=C(C)C1CCC(C2CC2)CC1:

| bond | radicals formed | bond dissociation enthalpy (eV) |
| --- | --- | --- |
| C-H | [CH]=C(C)C1CCC(C2CC2)CC1 + [H] | 4.837 |
| C-H | C=C(C)C1CCC(C2[CH]C2)CC1 + [H] | 4.715 |
| C-H | C=C(C)C1CCC([C]2CC2)CC1 + [H] | 4.617 |
| C-H | C=C(C)C1C[CH]C(C2CC2)CC1 + [H] | 4.305 |
| C-H | C=C(C)C1[CH]CC(C2CC2)CC1 + [H] | 4.289 |
| C-C | C=C(C)C1CC[CH]CC1 + [CH]1CC1 | 4.267 |
| C-C | C=[C]C1CCC(C2CC2)CC1 + [CH3] | 4.264 |
| C-C | C=[C]C + [CH]1CCC(C2CC2)CC1 | 4.209 |
| C-H | C=C(C)C1CC[C](C2CC2)CC1 + [H] | 4.175 |
| C-H | [CH2]C(=C)C1CCC(C2CC2)CC1 + [H] | 3.822 |
| C-H | C=C(C)[C]1CCC(C2CC2)CC1 + [H] | 3.726 |

N#CC1CCCCCCN1:

| bond | radicals formed | bond dissociation enthalpy (eV) |
| --- | --- | --- |
| C-C | [C]#N + [CH]1CCCCCCN1 | 4.852 |
| C-H | N#CC1CCC[CH]CCN1 + [H] | 4.209 |
| C-H | N#CC1CC[CH]CCCN1 + [H] | 4.200 |
| C-H | N#CC1[CH]CCCCCN1 + [H] | 4.161 |
| C-H | N#CC1C[CH]CCCCN1 + [H] | 4.125 |
| C-H | N#CC1CCCC[CH]CN1 + [H] | 4.114 |
| N-H | N#CC1CCCCCC[N]1 + [H] | 4.096 |
| C-H | N#CC1CCCCC[CH]N1 + [H] | 4.020 |
| C-H | N#C[C]1CCCCCCN1 + [H] | 3.429 |

C#CCCSCC#C:

| bond | radicals formed | bond dissociation enthalpy (eV) |
| --- | --- | --- |
| C-H | [C]#CCSCCC#C + [H] | 5.788 |
| C-H | [C]#CCCSCC#C + [H] | 5.783 |
| C-C | [C]#C + C#CCSC[CH2] | 5.359 |
| C-C | C#CCCS[CH2] + [C]#C | 5.039 |
| C-H | C#CC[CH]SCC#C + [H] | 4.124 |
| C-H | C#C[CH]CSCC#C + [H] | 3.796 |
| C-H | C#C[CH]SCCC#C + [H] | 3.584 |
| C-S | C#CC[CH2] + C#CC[S] | 3.292 |
| C-C | C#C[CH2] + C#CCS[CH2] | 3.117 |
| C-S | C#CCC[S] + C#C[CH2] | 2.673 |

COCN=CCl:

| bond | radicals formed | bond dissociation enthalpy (eV) |
| --- | --- | --- |
| C-H | COCN=[C]Cl + [H] | 4.350 |
| C-H | [CH2]OCN=CCl + [H] | 4.220 |
| C-Cl | [CH]=NCOC + [Cl] | 3.784 |
| C-O | [CH3] + [O]CN=CCl | 3.661 |
| C-H | CO[CH]N=CCl + [H] | 3.530 |
| C-N | [CH2]OC + [N]=CCl | 3.450 |
| C-O | C[O] + [CH2]N=CCl | 3.281 |